Electron affinities of radicals, computed (gas phase, 298.15 K, ±0.5 kcal/mol):

radical	anion	electron affinity (kcal/mol)
NCOC(=O)[C](O)F	NCOC(=O)[C-](O)F	29.7
NCOC(=O)C([O])F	NCOC(=O)C([O-])F	76.7